# Effects of one substituent, calculated (gas phase, 298.15 K, ±0.5 kcal/mol)

## Bond dissociation enthalpy

| substituent | molecule | product | bond dissociation enthalpy (kcal/mol) |
| --- | --- | --- | --- |
| vinyl | C=CCC(C#N)S(C)(=O)=O | C=CC[C](C#N)S(C)(=O)=O + [H] | 92.7 |
| 2-hydroxyethyl | CS(=O)(=O)C(C#N)CCCO | CS(=O)(=O)[C](C#N)CCCO + [H] | 92.0 |
| H | CC(C#N)S(C)(=O)=O | C[C](C#N)S(C)(=O)=O + [H] | 92.4 |
| carboxy | CS(=O)(=O)C(C#N)CC(=O)O | CS(=O)(=O)[C](C#N)CC(=O)O + [H] | 92.6 |
| trimethylsilyl | C[Si](C)(C)CC(C#N)S(C)(=O)=O | C[Si](C)(C)C[C](C#N)S(C)(=O)=O + [H] | 88.0 |
| formyl | CS(=O)(=O)C(C#N)CC=O | CS(=O)(=O)[C](C#N)CC=O + [H] | 92.5 |
| cyclobutyl | CS(=O)(=O)C(C#N)CC1CCC1 | CS(=O)(=O)[C](C#N)CC1CCC1 + [H] | 92.3 |

| substituent | molecule | product | bond dissociation enthalpy (kcal/mol) |
| --- | --- | --- | --- |
| tert-butyl | CC(C)(C)c1cccc(C(=O)NCC=O)c1 | CC(C)(C)c1cccc([C]=O)c1 + [NH]CC=O | 97.4 |
| hydroxy | O=CCNC(=O)c1cccc(O)c1 | [NH]CC=O + O=[C]c1cccc(O)c1 | 97.7 |
| acetyl | CC(=O)c1cccc(C(=O)NCC=O)c1 | CC(=O)c1cccc([C]=O)c1 + [NH]CC=O | 97.9 |
| fluoro | O=CCNC(=O)c1cccc(F)c1 | [NH]CC=O + O=[C]c1cccc(F)c1 | 97.8 |
| amino | Nc1cccc(C(=O)NCC=O)c1 | Nc1cccc([C]=O)c1 + [NH]CC=O | 97.4 |
| methoxy | COc1cccc(C(=O)NCC=O)c1 | COc1cccc([C]=O)c1 + [NH]CC=O | 97.5 |
| acetamido | CC(=O)Nc1cccc(C(=O)NCC=O)c1 | CC(=O)Nc1cccc([C]=O)c1 + [NH]CC=O | 97.9 |
| bromo | O=CCNC(=O)c1cccc(Br)c1 | [NH]CC=O + O=[C]c1cccc(Br)c1 | 97.8 |
| methyl | Cc1cccc(C(=O)NCC=O)c1 | Cc1cccc([C]=O)c1 + [NH]CC=O | 97.3 |
| H | O=CCNC(=O)c1ccccc1 | [NH]CC=O + O=[C]c1ccccc1 | 97.3 |
| aminomethyl | NCc1cccc(C(=O)NCC=O)c1 | NCc1cccc([C]=O)c1 + [NH]CC=O | 97.2 |
| dimethylamino | CN(C)c1cccc(C(=O)NCC=O)c1 | CN(C)c1cccc([C]=O)c1 + [NH]CC=O | 97.4 |

## Loss of carbon dioxide

| substituent | molecule | product | reaction enthalpy (kcal/mol) |
| --- | --- | --- | --- |
| tert-butyl | CC(C)(C)CC(=O)O | CC(C)(C)C + O=C=O | -7.8 |
| hydroxymethyl | O=C(O)CCO | CCO + O=C=O | -4.8 |
| vinyl | C=CCC(=O)O | C=CC + O=C=O | -7.9 |
| amino | glycine, NCC(=O)O | CN + O=C=O | -4.8 |
| 4-(trifluoromethyl)phenyl | O=C(O)Cc1ccc(C(F)(F)F)cc1 | Cc1ccc(C(F)(F)F)cc1 + O=C=O | -8.8 |
| 4-fluorophenyl | O=C(O)Cc1ccc(F)cc1 | Cc1ccc(F)cc1 + O=C=O | -8.3 |
| hydroxy | O=C(O)CO | CO + O=C=O | -4.2 |
| cyclobutyl | carboxymethylcyclobutane, O=C(O)CC1CCC1 | CC1CCC1 + O=C=O | -6.3 |
| dimethylphosphino | CP(C)CC(=O)O | CP(C)C + O=C=O | -6.7 |
| chloromethyl | O=C(O)CCCl | CCCl + O=C=O | -7.8 |
| carboxy | malonic acid, O=C(O)CC(=O)O | CC(=O)O + O=C=O | -10.7 |
| methylthio | CSCC(=O)O | CSC + O=C=O | -7.9 |